Conformers, computed (gas phase, atoms numbered as in the SMILES, hydrogens last, ±0.1 kcal/mol)

CCO[C@](O)(F)c1cc(S(=O)(=O)Nc2c[nH]cn2)ccc1N

conformer: shape | relative energy (kcal/mol)
1: C1-C2-O3-C4 167°; C2-O3-C4-O5 -77°; O3-C4-O5-H28 -45°; O3-C4-C7-C8 -119°; C8-C9-S10-O11 -177° | 0.00
2: C1-C2-O3-C4 -170°; C2-O3-C4-O5 58°; O3-C4-O5-H28 77°; O3-C4-C7-C8 119°; C8-C9-S10-O11 162°; hydrogen bond N22-H···O3 2.20 Å | 0.20
3: C1-C2-O3-C4 179°; C2-O3-C4-O5 175°; O3-C4-O5-H28 81°; O3-C4-C7-C8 122°; C8-C9-S10-O11 -165°; hydrogen bond N22-H···O3 2.19 Å | 0.25
4: C1-C2-O3-C4 172°; C2-O3-C4-O5 -69°; O3-C4-O5-H28 -53°; O3-C4-C7-C8 -119°; C8-C9-S10-O11 -39°; hydrogen bond N22-H···O3 2.27 Å | 0.32
5: C1-C2-O3-C4 85°; C2-O3-C4-O5 -76°; O3-C4-O5-H28 -48°; O3-C4-C7-C8 -127°; C8-C9-S10-O11 -166° | 0.66

CCO[C@](O)(NC(=O)Oc1nnno1)C(=O)[C@H]1C[C@H](CF)CO1

1: C1-C2-O3-C4 -169°; C2-O3-C4-O5 66°; O3-C4-O5-H29 68°; O3-C4-N6-C7 -61°; C4-N6-C7-O8 17°; hydrogen bond O5-H···O23 1.91 Å | 0.00
2: C1-C2-O3-C4 68°; C2-O3-C4-O5 29°; O3-C4-O5-H29 102°; O3-C4-N6-C7 -148°; C4-N6-C7-O8 -16°; hydrogen bond O5-H···O16 1.93 Å; hydrogen bond N6-H···N11 1.91 Å | 0.13
3: C1-C2-O3-C4 175°; C2-O3-C4-O5 46°; O3-C4-O5-H29 143°; O3-C4-N6-C7 -171°; C4-N6-C7-O8 -8°; hydrogen bond O5-H···O23 1.88 Å; hydrogen bond N6-H···N11 1.93 Å | 0.16
4: C1-C2-O3-C4 177°; C2-O3-C4-O5 175°; O3-C4-O5-H29 -64°; O3-C4-N6-C7 73°; C4-N6-C7-O8 2°; hydrogen bond O5-H···O8 2.08 Å | 0.76
5: C1-C2-O3-C4 -105°; C2-O3-C4-O5 45°; O3-C4-O5-H29 106°; O3-C4-N6-C7 -168°; C4-N6-C7-O8 -9°; hydrogen bond O5-H···O16 1.98 Å | 1.30

CCO[C@](O)(NC(=O)Oc1nnno1)C(=O)[C@H]1C[C@@H](CF)CO1

1: C1-C2-O3-C4 -166°; C2-O3-C4-O5 66°; O3-C4-O5-H29 65°; O3-C4-N6-C7 -59°; C4-N6-C7-O8 17°; hydrogen bond O5-H···O23 1.89 Å | 0.00
2: C1-C2-O3-C4 178°; C2-O3-C4-O5 -58°; O3-C4-O5-H29 122°; O3-C4-N6-C7 -176°; C4-N6-C7-O8 13°; hydrogen bond O5-H···O16 1.99 Å | 0.03
3: C1-C2-O3-C4 178°; C2-O3-C4-O5 -58°; O3-C4-O5-H29 119°; O3-C4-N6-C7 -172°; C4-N6-C7-O8 14°; hydrogen bond O5-H···O16 1.98 Å | 0.13
4: C1-C2-O3-C4 102°; C2-O3-C4-O5 -51°; O3-C4-O5-H29 122°; O3-C4-N6-C7 -175°; C4-N6-C7-O8 10°; hydrogen bond O5-H···O16 1.98 Å | 0.14
5: C1-C2-O3-C4 -176°; C2-O3-C4-O5 62°; O3-C4-O5-H29 -91°; O3-C4-N6-C7 99°; C4-N6-C7-O8 -2°; hydrogen bond O5-H···O8 1.86 Å | 0.97

CCO[C@](O)(NC(=O)Oc1nnno1)C(=O)[C@@H]1C[C@@H](CF)CO1

1: C1-C2-O3-C4 -166°; C2-O3-C4-O5 68°; O3-C4-O5-H29 65°; O3-C4-N6-C7 -58°; C4-N6-C7-O8 18°; hydrogen bond O5-H···O23 1.90 Å | 0.00
2: C1-C2-O3-C4 175°; C2-O3-C4-O5 42°; O3-C4-O5-H29 112°; O3-C4-N6-C7 -163°; C4-N6-C7-O8 -14°; hydrogen bond O5-H···O16 1.96 Å | 0.69
3: C1-C2-O3-C4 -167°; C2-O3-C4-O5 67°; O3-C4-O5-H29 64°; O3-C4-N6-C7 -65°; C4-N6-C7-O8 -162°; hydrogen bond O5-H···O23 1.86 Å | 0.88
4: C1-C2-O3-C4 174°; C2-O3-C4-O5 -62°; O3-C4-O5-H29 -68°; O3-C4-N6-C7 75°; C4-N6-C7-O8 14°; hydrogen bond O5-H···O8 1.97 Å | 1.79
5: C1-C2-O3-C4 -175°; C2-O3-C4-O5 65°; O3-C4-O5-H29 -89°; O3-C4-N6-C7 99°; C4-N6-C7-O8 -6°; hydrogen bond O5-H···O8 1.89 Å | 1.88

CCO[C@](O)(OC)[C@H]1CC[C@H]2C[C@@](O)(CO)CC[C@H]2N1

1: C1-C2-O3-C4 109°; C2-O3-C4-O5 52°; O3-C4-O5-H26 82°; O3-C4-O6-C7 -62°; O3-C4-C8-C9 176°; hydrogen bond O5-H···N20 2.13 Å | 0.00
2: C1-C2-O3-C4 -163°; C2-O3-C4-O5 177°; O3-C4-O5-H26 83°; O3-C4-O6-C7 61°; O3-C4-C8-C9 -180°; hydrogen bond O5-H···N20 2.19 Å; hydrogen bond O14-H···O16 2.20 Å | 1.74
3: C1-C2-O3-C4 -100°; C2-O3-C4-O5 -180°; O3-C4-O5-H26 -12°; O3-C4-O6-C7 68°; O3-C4-C8-C9 -40° | 2.04
4: C1-C2-O3-C4 179°; C2-O3-C4-O5 54°; O3-C4-O5-H26 -112°; O3-C4-O6-C7 -56°; O3-C4-C8-C9 179° | 2.37
5: C1-C2-O3-C4 179°; C2-O3-C4-O5 55°; O3-C4-O5-H26 80°; O3-C4-O6-C7 -59°; O3-C4-C8-C9 171°; hydrogen bond O5-H···N20 2.08 Å | 2.61

CCO[C@](O)(OC)[C@H]1CC[C@@H]2C[C@](O)(CO)CC[C@@H]2N1

1: C1-C2-O3-C4 170°; C2-O3-C4-O5 -57°; O3-C4-O5-H26 161°; O3-C4-O6-C7 59°; O3-C4-C8-C9 56°; hydrogen bond O5-H···N20 2.14 Å; hydrogen bond O16-H···O14 2.21 Å | 0.00
2: C1-C2-O3-C4 -176°; C2-O3-C4-O5 60°; O3-C4-O5-H26 85°; O3-C4-O6-C7 139°; O3-C4-C8-C9 173°; hydrogen bond O5-H···N20 2.08 Å | 2.12
3: C1-C2-O3-C4 170°; C2-O3-C4-O5 50°; O3-C4-O5-H26 155°; O3-C4-O6-C7 -39°; O3-C4-C8-C9 58°; hydrogen bond O5-H···N20 2.10 Å; hydrogen bond O14-H···O16 2.19 Å | 2.34
4: C1-C2-O3-C4 -175°; C2-O3-C4-O5 64°; O3-C4-O5-H26 150°; O3-C4-O6-C7 106°; O3-C4-C8-C9 62°; hydrogen bond O5-H···N20 2.08 Å; hydrogen bond O14-H···O16 2.20 Å | 2.54
5: C1-C2-O3-C4 -169°; C2-O3-C4-O5 -173°; O3-C4-O5-H26 -6°; O3-C4-O6-C7 60°; O3-C4-C8-C9 -177° | 2.96